## Bonds broken and formed, calculated (isolated molecules, 298.15 K, bond dissociation enthalpies in kJ/mol, from a machine-learned potential, ±2 kJ/mol)

CC(C)C(N)C(=O)O + CCl → CC(C)C(C)N + O=C(O)Cl; broken C-C in CC(C)C(N)C(=O)O 359.5, C-Cl in CCl 349.7; formed C-C in CC(C)C(C)N 345.4, C-Cl in O=C(O)Cl 352.0; ΔH 709.2 - 697.4 = 11.8 kJ/mol